Computed conformers (isolated molecules, atoms numbered as in the SMILES, hydrogens last, ±0.4 kJ/mol)

Cc1nncn1[C@@H](C(N)=O)[C@H]1CC[C@H]([Si](C)(C)C)SCN1

{"conformer": "1", "shape": "C5-N6-C7-C8 -67°; N6-C7-C8-N9 -19°; C7-C8-N9-H27 12°; N6-C7-C11-C12 158°; C13-C14-Si15-C16 -68°", "delta_e_kj_per_mol": 0.0}
{"conformer": "2", "shape": "C5-N6-C7-C8 -58°; N6-C7-C8-N9 -85°; C7-C8-N9-H27 4°; N6-C7-C11-C12 62°; C13-C14-Si15-C16 -72°; hydrogen bond N21-H···O10 2.29 Å", "delta_e_kj_per_mol": 0.9}
{"conformer": "3", "shape": "C5-N6-C7-C8 -55°; N6-C7-C8-N9 -21°; C7-C8-N9-H27 1°; N6-C7-C11-C12 -64°; C13-C14-Si15-C16 55°", "delta_e_kj_per_mol": 1.5}
{"conformer": "4", "shape": "C5-N6-C7-C8 114°; N6-C7-C8-N9 -169°; C7-C8-N9-H27 -174°; N6-C7-C11-C12 46°; C13-C14-Si15-C16 173°; hydrogen bond N9-H···N21 2.09 Å", "delta_e_kj_per_mol": 5.2}
{"conformer": "5", "shape": "C5-N6-C7-C8 141°; N6-C7-C8-N9 -52°; C7-C8-N9-H27 176°; N6-C7-C11-C12 166°; C13-C14-Si15-C16 54°", "delta_e_kj_per_mol": 8.8}

COc1cnc(O)nc1C(F)F

{"conformer": "1", "shape": "C1-O2-C3-C4 0°; N5-C6-O7-H17 0°; N8-C9-C10-F11 -121°", "delta_e_kj_per_mol": 0.0}
{"conformer": "2", "shape": "C1-O2-C3-C4 1°; N5-C6-O7-H17 -180°; N8-C9-C10-F11 20°", "delta_e_kj_per_mol": 3.8}
{"conformer": "3", "shape": "C1-O2-C3-C4 -1°; N5-C6-O7-H17 0°; N8-C9-C10-F11 92°", "delta_e_kj_per_mol": 5.3}
{"conformer": "4", "shape": "C1-O2-C3-C4 79°; N5-C6-O7-H17 179°; N8-C9-C10-F11 117°", "delta_e_kj_per_mol": 6.8}

CC(=O)[C@@H]1CC[C@@H](NC(=O)N(C)[C@H]2C[C@@](F)(Cl)Cc3ncsc32)C1

{"conformer": "1", "shape": "C1-C2-C4-C5 -82°; C6-C7-N8-C9 -78°; C7-N8-C9-O10 11°; N8-C9-N11-C12 -15°; C9-N11-C13-C14 91°", "delta_e_kj_per_mol": 0.0}
{"conformer": "2", "shape": "C1-C2-C4-C5 -167°; C6-C7-N8-C9 -169°; C7-N8-C9-O10 -9°; N8-C9-N11-C12 -4°; C9-N11-C13-C14 -71°", "delta_e_kj_per_mol": 6.0}
{"conformer": "3", "shape": "C1-C2-C4-C5 -165°; C6-C7-N8-C9 61°; C7-N8-C9-O10 11°; N8-C9-N11-C12 -171°; C9-N11-C13-C14 -59°", "delta_e_kj_per_mol": 6.3}
{"conformer": "4", "shape": "C1-C2-C4-C5 -178°; C6-C7-N8-C9 -79°; C7-N8-C9-O10 -10°; N8-C9-N11-C12 -8°; C9-N11-C13-C14 101°", "delta_e_kj_per_mol": 6.9}
{"conformer": "5", "shape": "C1-C2-C4-C5 77°; C6-C7-N8-C9 -79°; C7-N8-C9-O10 -8°; N8-C9-N11-C12 -5°; C9-N11-C13-C14 105°", "delta_e_kj_per_mol": 7.1}

CC(=O)[C@@H]1CC[C@@H](NC(=O)N(C)[C@H]2C[C@](F)(Cl)Cc3ncsc32)C1

{"conformer": "1", "shape": "C1-C2-C4-C5 -82°; C6-C7-N8-C9 -77°; C7-N8-C9-O10 11°; N8-C9-N11-C12 -14°; C9-N11-C13-C14 91°", "delta_e_kj_per_mol": 0.0}
{"conformer": "2", "shape": "C1-C2-C4-C5 -170°; C6-C7-N8-C9 61°; C7-N8-C9-O10 11°; N8-C9-N11-C12 -9°; C9-N11-C13-C14 99°", "delta_e_kj_per_mol": 1.9}
{"conformer": "3", "shape": "C1-C2-C4-C5 -70°; C6-C7-N8-C9 -75°; C7-N8-C9-O10 9°; N8-C9-N11-C12 -7°; C9-N11-C13-C14 76°", "delta_e_kj_per_mol": 2.7}
{"conformer": "4", "shape": "C1-C2-C4-C5 -162°; C6-C7-N8-C9 -172°; C7-N8-C9-O10 8°; N8-C9-N11-C12 -8°; C9-N11-C13-C14 79°", "delta_e_kj_per_mol": 3.1}

CCC[C@@H](CC=O)[S@](C)=O

{"conformer": "1", "shape": "C1-C2-C3-C4 -174°; C2-C3-C4-C5 168°; C3-C4-C5-C6 -170°; C4-C5-C6-O7 3°; C3-C4-S8-C9 103°", "delta_e_kj_per_mol": 0.0}
{"conformer": "2", "shape": "C1-C2-C3-C4 176°; C2-C3-C4-C5 70°; C3-C4-C5-C6 -88°; C4-C5-C6-O7 128°; C3-C4-S8-C9 -64°", "delta_e_kj_per_mol": 0.0}
{"conformer": "3", "shape": "C1-C2-C3-C4 179°; C2-C3-C4-C5 73°; C3-C4-C5-C6 -163°; C4-C5-C6-O7 7°; C3-C4-S8-C9 78°", "delta_e_kj_per_mol": 0.8}
{"conformer": "4", "shape": "C1-C2-C3-C4 -177°; C2-C3-C4-C5 177°; C3-C4-C5-C6 -78°; C4-C5-C6-O7 115°; C3-C4-S8-C9 -62°", "delta_e_kj_per_mol": 1.6}
{"conformer": "5", "shape": "C1-C2-C3-C4 178°; C2-C3-C4-C5 64°; C3-C4-C5-C6 -101°; C4-C5-C6-O7 -10°; C3-C4-S8-C9 159°", "delta_e_kj_per_mol": 3.7}

CN(C)c1c(NS(=O)(=O)[C@@H]2CCNCN2)c[nH]c1S(C)(=O)=O

{"conformer": "1", "shape": "C1-N2-C4-C5 91°; C4-C5-N6-S7 148°; C5-N6-S7-O8 22°; N6-S7-C10-C11 70°; N17-C18-S19-C20 120°; S7 on C10 equatorial", "delta_e_kj_per_mol": 0.0}
{"conformer": "2", "shape": "C1-N2-C4-C5 -136°; C4-C5-N6-S7 136°; C5-N6-S7-O8 55°; N6-S7-C10-C11 -54°; N17-C18-S19-C20 97°", "delta_e_kj_per_mol": 11.5}
{"conformer": "3", "shape": "C1-N2-C4-C5 -107°; C4-C5-N6-S7 81°; C5-N6-S7-O8 166°; N6-S7-C10-C11 -82°; N17-C18-S19-C20 -117°", "delta_e_kj_per_mol": 16.1}
{"conformer": "4", "shape": "C1-N2-C4-C5 -42°; C4-C5-N6-S7 -165°; C5-N6-S7-O8 17°; N6-S7-C10-C11 -173°; N17-C18-S19-C20 117°", "delta_e_kj_per_mol": 22.0}